**Tautomeric equilibria (calculated, isolated molecules, 298.15 K, ±3 kJ/mol)**

tautomer A: tautomer B | ΔH (A to B) (kJ/mol) | ΔG (A to B) (kJ/mol)
- N#Cc1cncc(CCCC2CCCOC2)n1: N#CC1=CN=CC(=CCCC2CCCOC2)N1 | 92.7 | 93.2
- NC(=O)C1CCCCC1Br: NC(O)=C1CCCCC1Br | 95.8 | 95.8
- NC(=O)C1CCCCC1Br: N=C(O)C1CCCCC1Br | 51.4 | 53.8
- NC(=O)CC(=O)C=CCCl: NC(=O)C=C(O)C=CCCl | -12.6 | -12.0
- NC(=O)CC(=O)C=CCCl: N=C(O)C=C(O)C=CCCl | 45.3 | 50.3
- NC(=O)CC(=O)C=CCCl: NC(O)=CC(=O)C=CCCl | 7.5 | 10.9
- NC(=O)CC(=O)C=CCCl: N=C(O)CC(=O)C=CCCl | 57.0 | 57.8
- CC(=O)c1nc2ccc(C(C)(C)C)cc2[nH]1: CC(=O)c1nc2cc(C(C)(C)C)ccc2[nH]1 | 0.6 | 0.7
- CC(=O)c1nc2ccc(C(C)(C)C)cc2[nH]1: C=C(O)c1nc2ccc(C(C)(C)C)cc2[nH]1 | 45.2 | 48.7
- CC(=O)c1nc2ccc(C(C)(C)C)cc2[nH]1: CC(O)=C1N=c2ccc(C(C)(C)C)cc2=N1 | 92.7 | 95.2
- CC(=O)c1nc2ccc(C(C)(C)C)cc2[nH]1: C=C(O)C1N=c2ccc(C(C)(C)C)cc2=N1 | 190.1 | 193.1
- CC(=O)Nc1ncc2c(n1)CCCC2: CC(=O)NC1=NC2=CCCCC2=CN1 | 56.9 | 54.7
- CC(=O)Nc1ncc2c(n1)CCCC2: C=C(O)N=c1ncc2c([nH]1)CCCC2 | 140.2 | 142.2
- CC(=O)Nc1ncc2c(n1)CCCC2: CC(O)=NC1=NC=C2CCCC=C2N1 | 70.4 | 71.6
- CC(=O)Nc1ncc2c(n1)CCCC2: C=C(O)NC1=NC=C2CCCC=C2N1 | 153.7 | 153.3